**Bond lengths and angles (calculated, gas phase, atoms numbered as in the SMILES, hydrogens last)**

COc1ccc(C(CO)CO)cc1

bond	length (Å)
C1-O2	1.414
O2-C3	1.359
C3:C4	1.394
C4:C5	1.387
C5:C6	1.400
C6-C7	1.513
C7-C8	1.532
C8-O9	1.425
C7-C10	1.529
C10-O11	1.417
C6:C12	1.392
C12:C13	1.393
C13:C3	1.392
C1-H14	1.091
C1-H15	1.091
C1-H16	1.085
C4-H17	1.081
C5-H18	1.081
C7-H19	1.095
C8-H20	1.093
C8-H21	1.090
O9-H22	0.962
C10-H23	1.090
C10-H24	1.096
O11-H25	0.964
C12-H26	1.084
C13-H27	1.079

angle	value (degrees)
C1-O2-C3	116.9
O2-C3-C4	116.0
O2-C3-C13	124.4
C4-C3-C13	119.5
C3-C4-C5	120.5
C4-C5-C6	120.9
C5-C6-C7	123.1
C5-C6-C12	117.7
C7-C6-C12	119.2
C6-C7-C8	110.3
C6-C7-C10	115.5
C8-C7-C10	111.2
C7-C8-O9	112.5
C7-C10-O11	114.9

C#CC/C=C\C=N/CC#C

bond	length (Å)
C1#C2	1.205
C2-C3	1.464
C3-C4	1.504
C4=C5	1.341
C5-C6	1.462
C6=N7	1.279
N7-C8	1.468
C8-C9	1.463
C9#C10	1.205
C1-H11	1.061
C3-H12	1.093
C3-H13	1.087
C4-H14	1.083
C5-H15	1.081
C6-H16	1.086
C8-H17	1.093
C8-H18	1.088
C10-H19	1.061

angle	value (degrees)
C1-C2-C3	178.4
C2-C3-C4	111.0
C3-C4-C5	127.1
C4-C5-C6	124.8
C5-C6-N7	127.8
C6-N7-C8	118.1
N7-C8-C9	112.6
C8-C9-C10	179.0

C#CC/C=C\C=N\CC#C

bond	length (Å)
C1#C2	1.205
C2-C3	1.464
C3-C4	1.504
C4=C5	1.340
C5-C6	1.456
C6=N7	1.275
N7-C8	1.457
C8-C9	1.463
C9#C10	1.204
C1-H11	1.061
C3-H12	1.088
C3-H13	1.093
C4-H14	1.083
C5-H15	1.082
C6-H16	1.094
C8-H17	1.097
C8-H18	1.091
C10-H19	1.061

angle	value (degrees)
C1-C2-C3	178.7
C2-C3-C4	111.4
C3-C4-C5	126.8
C4-C5-C6	125.8
C5-C6-N7	120.1
C6-N7-C8	116.0
N7-C8-C9	110.8
C8-C9-C10	179.1

CN(C)[C@H]1CCOCC[C@H]1NC(=O)C1OCCO1

bond	length (Å)
C1-N2	1.461
N2-C3	1.457
N2-C4	1.468
C4-C5	1.531
C5-C6	1.518
C6-O7	1.417
O7-C8	1.417
C8-C9	1.524
C9-C10	1.532
C10-N11	1.445
N11-C12	1.348
C12=O13	1.220
C12-C14	1.540
C14-O15	1.398
O15-C16	1.424
C16-C17	1.523
C17-O18	1.434
C10-C4	1.544
O18-C14	1.417
C1-H19	1.088
C1-H20	1.086
C1-H21	1.102
C3-H22	1.086
C3-H23	1.102
C3-H24	1.088
C4-H25	1.107
C5-H26	1.094
C5-H27	1.090
C6-H28	1.090
C6-H29	1.094
C8-H30	1.088
C8-H31	1.095
C9-H32	1.091
C9-H33	1.091
C10-H34	1.086
N11-H35	1.008
C14-H36	1.088
C16-H37	1.094
C16-H38	1.085
C17-H39	1.090
C17-H40	1.089

angle	value (degrees)
C1-N2-C3	108.4
C1-N2-C4	112.0
C3-N2-C4	112.0
N2-C4-C5	109.8
N2-C4-C10	110.3
C5-C4-C10	113.5
C4-C5-C6	116.6
C5-C6-O7	111.6
C6-O7-C8	114.0
O7-C8-C9	113.6
C8-C9-C10	114.3
C9-C10-N11	112.0
C9-C10-C4	112.8
N11-C10-C4	111.6

N[C@H](C[C@@H]1CO1)c1ccc([N+](=O)[O-])cc1

bond	length (Å)
N1-C2	1.463
C2-C3	1.532
C3-C4	1.500
C4-C5	1.460
C5-O6	1.431
C2-C7	1.508
C7:C8	1.394
C8:C9	1.388
C9:C10	1.385
C10-N11	1.468
N11=O12	1.222
N11-O13	1.222
C10:C14	1.386
C14:C15	1.388
O6-C4	1.434
C15:C7	1.396
N1-H16	1.012
N1-H17	1.013
C2-H18	1.096
C3-H19	1.092
C3-H20	1.091
C4-H21	1.085
C5-H22	1.083
C5-H23	1.082
C8-H24	1.082
C9-H25	1.078
C14-H26	1.078
C15-H27	1.080

angle	value (degrees)
N1-C2-C3	109.4
N1-C2-C7	110.1
C3-C2-C7	109.6
C2-C3-C4	112.0
C3-C4-C5	122.0
C3-C4-O6	115.3
C5-C4-O6	59.3
C4-C5-O6	59.4
C5-O6-C4	61.3
C2-C7-C8	120.0
C2-C7-C15	120.8
C8-C7-C15	119.2
C7-C8-C9	120.9
C8-C9-C10	118.3